**Calculated conformers (gas phase, atoms numbered as in the SMILES, hydrogens last, machine-learned potential, ±0.004 eV)**

CC(=O)Nc1ccc(C)s1:

conformer	shape	energy above the lowest (eV)
1	C1-C2-N4-C5 -179°; C2-N4-C5-C6 -180°	0.000
2	C1-C2-N4-C5 -178°; C2-N4-C5-C6 -1°	0.043
3	C1-C2-N4-C5 0°; C2-N4-C5-C6 -179°	0.160
4	C1-C2-N4-C5 0°; C2-N4-C5-C6 0°	0.168

19
CC(=O)Nc1ccc(C)s1 conformer 1, 0.000 eV
C -0.407 -0.525 -3.777
C 0.150 -0.462 -2.379
O 1.301 -0.759 -2.118
N -0.722 -0.042 -1.417
C -0.416 0.102 -0.063
C -1.290 0.522 0.898
C -0.682 0.573 2.184
C 0.627 0.194 2.176
C 1.577 0.119 3.328
S 1.149 -0.234 0.584
H -0.272 -1.535 -4.157
H -1.459 -0.256 -3.834
H 0.170 0.148 -4.407
H -1.661 0.189 -1.688
H -2.318 0.782 0.695
H -1.201 0.878 3.081
H 2.455 0.743 3.166
H 1.078 0.463 4.232
H 1.921 -0.901 3.498

19
CC(=O)Nc1ccc(C)s1 conformer 2, 0.043 eV
C -1.667 -2.579 2.365
C -0.550 -1.816 1.696
O 0.621 -2.057 1.904
N -0.968 -0.850 0.818
C -0.130 -0.036 0.050
C 1.231 0.023 -0.006
C 1.673 1.016 -0.932
C 0.669 1.688 -1.559
C 0.762 2.779 -2.575
S -0.869 1.107 -1.019
H -1.379 -2.777 3.392
H -2.618 -2.049 2.347
H -1.788 -3.535 1.857
H -1.958 -0.715 0.715
H 1.870 -0.608 0.586
H 2.715 1.224 -1.126
H 0.283 3.694 -2.227
H 1.810 2.998 -2.768
H 0.295 2.494 -3.517

19
CC(=O)Nc1ccc(C)s1 conformer 3, 0.160 eV
C 2.715 -0.247 -1.165
C 2.591 1.104 -0.521
O 3.500 1.913 -0.520
N 1.404 1.436 0.092
C 0.192 0.768 0.264
C -0.887 1.309 0.905
C -1.999 0.420 0.952
C -1.765 -0.778 0.354
C -2.681 -1.947 0.195
S -0.157 -0.837 -0.283
H 3.709 -0.315 -1.593
H 2.577 -1.042 -0.433
H 1.970 -0.376 -1.949
H 1.434 2.363 0.487
H -0.881 2.303 1.326
H -2.943 0.667 1.415
H -2.277 -2.844 0.665
H -3.636 -1.721 0.664
H -2.865 -2.174 -0.855

19
CC(=O)Nc1ccc(C)s1 conformer 4, 0.168 eV
C 1.409 -2.770 0.302
C 0.729 -2.326 1.563
O 0.736 -2.990 2.581
N 0.073 -1.114 1.562
C -0.110 -0.154 0.566
C 0.290 -0.079 -0.738
C -0.152 1.127 -1.365
C -0.871 1.949 -0.556
C -1.484 3.275 -0.867
S -1.023 1.249 1.018
H 0.691 -2.861 -0.511
H 1.867 -3.734 0.496
H 2.173 -2.053 0.005
H -0.344 -0.918 2.459
H 0.868 -0.825 -1.251
H 0.065 1.370 -2.395
H -1.266 3.536 -1.900
H -2.566 3.257 -0.741
H -1.085 4.061 -0.227

CC(=O)Nc1ccc(C=O)s1:

conformer	shape	energy above the lowest (eV)
1	C1-C2-N4-C5 178°; C2-N4-C5-C6 -179°; C7-C8-C9-O10 -180°	0.000
2	C1-C2-N4-C5 178°; C2-N4-C5-C6 1°; C7-C8-C9-O10 -180°	0.024
3	C1-C2-N4-C5 -178°; C2-N4-C5-C6 179°; C7-C8-C9-O10 0°	0.041
4	C1-C2-N4-C5 178°; C2-N4-C5-C6 1°; C7-C8-C9-O10 0°	0.117
5	C1-C2-N4-C5 1°; C2-N4-C5-C6 179°; C7-C8-C9-O10 180°	0.148

18
CC(=O)Nc1ccc(C=O)s1 conformer 1, 0.000 eV
C -1.996 2.765 1.241
C -0.816 1.947 0.789
O 0.316 2.377 0.715
N -1.115 0.655 0.432
C -0.198 -0.270 -0.046
C -0.521 -1.556 -0.416
C 0.612 -2.271 -0.851
C 1.760 -1.519 -0.802
C 3.093 -1.957 -1.177
O 4.090 -1.268 -1.116
S 1.478 0.081 -0.222
H -1.631 3.612 1.811
H -2.534 3.134 0.369
H -2.684 2.180 1.850
H -2.066 0.340 0.516
H -1.525 -1.952 -0.372
H 0.596 -3.298 -1.186
H 3.141 -3.001 -1.534

18
CC(=O)Nc1ccc(C=O)s1 conformer 2, 0.024 eV
C 0.056 -3.316 1.519
C -0.320 -1.870 1.319
O -1.126 -1.298 2.019
N 0.313 -1.258 0.258
C 0.115 0.055 -0.151
C -0.697 1.024 0.390
C -0.594 2.234 -0.336
C 0.274 2.169 -1.395
C 0.609 3.224 -2.333
O 1.391 3.099 -3.254
S 0.992 0.608 -1.530
H 0.992 -3.587 1.035
H 0.127 -3.507 2.585
H -0.741 -3.940 1.117
H 0.976 -1.806 -0.262
H -1.316 0.857 1.252
H -1.141 3.132 -0.088
H 0.090 4.179 -2.146

18
CC(=O)Nc1ccc(C=O)s1 conformer 3, 0.041 eV
C -0.300 2.555 -2.560
C -0.281 1.864 -1.223
O -0.572 2.412 -0.179
N 0.068 0.539 -1.260
C 0.109 -0.298 -0.152
C 0.436 -1.635 -0.194
C 0.403 -2.228 1.081
C 0.054 -1.337 2.066
C -0.078 -1.600 3.494
O 0.117 -2.685 4.000
S -0.241 0.245 1.438
H -1.263 2.379 -3.039
H 0.485 2.191 -3.220
H -0.182 3.621 -2.400
H 0.309 0.126 -2.144
H 0.685 -2.153 -1.109
H 0.623 -3.264 1.291
H -0.372 -0.733 4.112

18
CC(=O)Nc1ccc(C=O)s1 conformer 4, 0.117 eV
C 2.824 -1.718 1.555
C 1.593 -1.524 0.708
O 1.121 -2.404 0.021
N 1.062 -0.254 0.758
C -0.048 0.185 0.043
C -0.864 -0.507 -0.821
C -1.890 0.315 -1.335
C -1.851 1.604 -0.868
C -2.751 2.706 -1.183
O -3.694 2.604 -1.938
S -0.530 1.827 0.224
H 2.918 -0.978 2.347
H 3.701 -1.659 0.913
H 2.788 -2.713 1.987
H 1.511 0.410 1.363
H -0.714 -1.545 -1.057
H -2.649 -0.012 -2.029
H -2.525 3.666 -0.687